**Calculated bond dissociation enthalpies (gas phase, 298.15 K, some bonds left out, machine-learned potential, ±0.6 kcal/mol)**

**C=CC(CC(=O)O)NC=Cc1ccc(Cl)cc1**

{"bond": "C-N", "radicals_formed": "C=C[CH]CC(=O)O + [NH]C=Cc1ccc(Cl)cc1", "bond_dissociation_enthalpy_kcal_per_mol": 52.6}
{"bond": "C-C", "radicals_formed": "C=C[CH]NC=Cc1ccc(Cl)cc1 + [CH2]C(=O)O", "bond_dissociation_enthalpy_kcal_per_mol": 64.2}
{"bond": "C-H", "radicals_formed": "C=C[C](CC(=O)O)NC=Cc1ccc(Cl)cc1 + hydrogen atom, [H]", "bond_dissociation_enthalpy_kcal_per_mol": 79.8}
{"bond": "N-H", "radicals_formed": "C=CC(CC(=O)O)[N]C=Cc1ccc(Cl)cc1 + hydrogen atom, [H]", "bond_dissociation_enthalpy_kcal_per_mol": 80.8}
{"bond": "C-C", "radicals_formed": "vinyl radical, [CH]=C + O=C(O)C[CH]NC=Cc1ccc(Cl)cc1", "bond_dissociation_enthalpy_kcal_per_mol": 90.5}
{"bond": "C-C", "radicals_formed": "[CH2]C(C=C)NC=Cc1ccc(Cl)cc1 + O=[C]O", "bond_dissociation_enthalpy_kcal_per_mol": 94.1}
{"bond": "C-H", "radicals_formed": "C=CC([CH]C(=O)O)NC=Cc1ccc(Cl)cc1 + hydrogen atom, [H]", "bond_dissociation_enthalpy_kcal_per_mol": 95.9}
{"bond": "C-Cl", "radicals_formed": "C=CC(CC(=O)O)NC=Cc1cc[c]cc1 + chlorine atom, [Cl]", "bond_dissociation_enthalpy_kcal_per_mol": 97.6}
{"bond": "C-N", "radicals_formed": "C=CC([NH])CC(=O)O + [CH]=Cc1ccc(Cl)cc1", "bond_dissociation_enthalpy_kcal_per_mol": 101.1}
{"bond": "C-H", "radicals_formed": "C=CC(CC(=O)O)NC=[C]c1ccc(Cl)cc1 + hydrogen atom, [H]", "bond_dissociation_enthalpy_kcal_per_mol": 104.4}
{"bond": "C-H", "radicals_formed": "C=CC(CC(=O)O)N[C]=Cc1ccc(Cl)cc1 + hydrogen atom, [H]", "bond_dissociation_enthalpy_kcal_per_mol": 105.2}
{"bond": "C-H", "radicals_formed": "C=[C]C(CC(=O)O)NC=Cc1ccc(Cl)cc1 + hydrogen atom, [H]", "bond_dissociation_enthalpy_kcal_per_mol": 109.4}
{"bond": "C-O", "radicals_formed": "C=CC(C[C]=O)NC=Cc1ccc(Cl)cc1 + hydroxyl radical, [OH]", "bond_dissociation_enthalpy_kcal_per_mol": 110.4}
{"bond": "O-H", "radicals_formed": "C=CC(CC([O])=O)NC=Cc1ccc(Cl)cc1 + hydrogen atom, [H]", "bond_dissociation_enthalpy_kcal_per_mol": 110.8}
{"bond": "C-H", "radicals_formed": "[CH]=CC(CC(=O)O)NC=Cc1ccc(Cl)cc1 + hydrogen atom, [H]", "bond_dissociation_enthalpy_kcal_per_mol": 110.9}
{"bond": "C-H", "radicals_formed": "C=CC(CC(=O)O)NC=Cc1[c]cc(Cl)cc1 + hydrogen atom, [H]", "bond_dissociation_enthalpy_kcal_per_mol": 111.4}
{"bond": "C-H", "radicals_formed": "C=CC(CC(=O)O)NC=Cc1c[c]c(Cl)cc1 + hydrogen atom, [H]", "bond_dissociation_enthalpy_kcal_per_mol": 113.9}
{"bond": "C-C", "radicals_formed": "[CH]=CNC(C=C)CC(=O)O + Clc1cc[c]cc1", "bond_dissociation_enthalpy_kcal_per_mol": 119.6}

**C=CC(CC(=O)O)NC=Cc1ccc(F)cc1**

{"bond": "C-N", "radicals_formed": "C=C[CH]CC(=O)O + [NH]C=Cc1ccc(F)cc1", "bond_dissociation_enthalpy_kcal_per_mol": 52.4}
{"bond": "C-C", "radicals_formed": "C=C[CH]NC=Cc1ccc(F)cc1 + [CH2]C(=O)O", "bond_dissociation_enthalpy_kcal_per_mol": 64.1}
{"bond": "N-H", "radicals_formed": "C=CC(CC(=O)O)[N]C=Cc1ccc(F)cc1 + hydrogen atom, [H]", "bond_dissociation_enthalpy_kcal_per_mol": 79.1}
{"bond": "C-H", "radicals_formed": "C=C[C](CC(=O)O)NC=Cc1ccc(F)cc1 + hydrogen atom, [H]", "bond_dissociation_enthalpy_kcal_per_mol": 79.8}
{"bond": "C-C", "radicals_formed": "vinyl radical, [CH]=C + O=C(O)C[CH]NC=Cc1ccc(F)cc1", "bond_dissociation_enthalpy_kcal_per_mol": 90.6}
{"bond": "C-C", "radicals_formed": "[CH2]C(C=C)NC=Cc1ccc(F)cc1 + O=[C]O", "bond_dissociation_enthalpy_kcal_per_mol": 94.3}
{"bond": "C-H", "radicals_formed": "C=CC([CH]C(=O)O)NC=Cc1ccc(F)cc1 + hydrogen atom, [H]", "bond_dissociation_enthalpy_kcal_per_mol": 96.1}
{"bond": "C-N", "radicals_formed": "C=CC([NH])CC(=O)O + [CH]=Cc1ccc(F)cc1", "bond_dissociation_enthalpy_kcal_per_mol": 100.7}
{"bond": "C-H", "radicals_formed": "C=CC(CC(=O)O)N[C]=Cc1ccc(F)cc1 + hydrogen atom, [H]", "bond_dissociation_enthalpy_kcal_per_mol": 106.1}
{"bond": "C-H", "radicals_formed": "C=CC(CC(=O)O)NC=[C]c1ccc(F)cc1 + hydrogen atom, [H]", "bond_dissociation_enthalpy_kcal_per_mol": 107.0}
{"bond": "C-H", "radicals_formed": "C=[C]C(CC(=O)O)NC=Cc1ccc(F)cc1 + hydrogen atom, [H]", "bond_dissociation_enthalpy_kcal_per_mol": 109.6}
{"bond": "C-H", "radicals_formed": "C=CC(CC(=O)O)NC=Cc1[c]cc(F)cc1 + hydrogen atom, [H]", "bond_dissociation_enthalpy_kcal_per_mol": 110.1}
{"bond": "C-O", "radicals_formed": "C=CC(C[C]=O)NC=Cc1ccc(F)cc1 + hydroxyl radical, [OH]", "bond_dissociation_enthalpy_kcal_per_mol": 110.2}
{"bond": "O-H", "radicals_formed": "C=CC(CC([O])=O)NC=Cc1ccc(F)cc1 + hydrogen atom, [H]", "bond_dissociation_enthalpy_kcal_per_mol": 110.8}
{"bond": "C-H", "radicals_formed": "[CH]=CC(CC(=O)O)NC=Cc1ccc(F)cc1 + hydrogen atom, [H]", "bond_dissociation_enthalpy_kcal_per_mol": 110.9}
{"bond": "C-H", "radicals_formed": "C=CC(CC(=O)O)NC=Cc1c[c]c(F)cc1 + hydrogen atom, [H]", "bond_dissociation_enthalpy_kcal_per_mol": 114.7}
{"bond": "C-C", "radicals_formed": "[CH]=CNC(C=C)CC(=O)O + Fc1cc[c]cc1", "bond_dissociation_enthalpy_kcal_per_mol": 119.3}
{"bond": "C-F", "radicals_formed": "C=CC(CC(=O)O)NC=Cc1cc[c]cc1 + fluorine atom, [F]", "bond_dissociation_enthalpy_kcal_per_mol": 126.7}

**C=CC(CC(=O)O)NC=Cc1ccc(OC)cc1**

{"bond": "C-N", "radicals_formed": "C=C[CH]CC(=O)O + COc1ccc(C=C[NH])cc1", "bond_dissociation_enthalpy_kcal_per_mol": 51.3}
{"bond": "C-O", "radicals_formed": "C=CC(CC(=O)O)NC=Cc1ccc([O])cc1 + methyl radical, [CH3]", "bond_dissociation_enthalpy_kcal_per_mol": 57.2}
{"bond": "C-C", "radicals_formed": "C=C[CH]NC=Cc1ccc(OC)cc1 + [CH2]C(=O)O", "bond_dissociation_enthalpy_kcal_per_mol": 63.6}
{"bond": "N-H", "radicals_formed": "C=CC(CC(=O)O)[N]C=Cc1ccc(OC)cc1 + hydrogen atom, [H]", "bond_dissociation_enthalpy_kcal_per_mol": 78.2}
{"bond": "C-H", "radicals_formed": "C=C[C](CC(=O)O)NC=Cc1ccc(OC)cc1 + hydrogen atom, [H]", "bond_dissociation_enthalpy_kcal_per_mol": 81.2}
{"bond": "C-C", "radicals_formed": "vinyl radical, [CH]=C + COc1ccc(C=CN[CH]CC(=O)O)cc1", "bond_dissociation_enthalpy_kcal_per_mol": 90.6}
{"bond": "C-C", "radicals_formed": "[CH2]C(C=C)NC=Cc1ccc(OC)cc1 + O=[C]O", "bond_dissociation_enthalpy_kcal_per_mol": 94.4}
{"bond": "C-H", "radicals_formed": "C=CC([CH]C(=O)O)NC=Cc1ccc(OC)cc1 + hydrogen atom, [H]", "bond_dissociation_enthalpy_kcal_per_mol": 95.8}
{"bond": "C-H", "radicals_formed": "[CH2]Oc1ccc(C=CNC(C=C)CC(=O)O)cc1 + hydrogen atom, [H]", "bond_dissociation_enthalpy_kcal_per_mol": 97.2}
{"bond": "C-N", "radicals_formed": "C=CC([NH])CC(=O)O + [CH]=Cc1ccc(OC)cc1", "bond_dissociation_enthalpy_kcal_per_mol": 100.2}
{"bond": "C-O", "radicals_formed": "C=CC(CC(=O)O)NC=Cc1cc[c]cc1 + methoxy radical, C[O]", "bond_dissociation_enthalpy_kcal_per_mol": 101.7}
{"bond": "C-H", "radicals_formed": "C=CC(CC(=O)O)N[C]=Cc1ccc(OC)cc1 + hydrogen atom, [H]", "bond_dissociation_enthalpy_kcal_per_mol": 105.4}
{"bond": "C-H", "radicals_formed": "C=CC(CC(=O)O)NC=[C]c1ccc(OC)cc1 + hydrogen atom, [H]", "bond_dissociation_enthalpy_kcal_per_mol": 106.7}
{"bond": "C-H", "radicals_formed": "C=[C]C(CC(=O)O)NC=Cc1ccc(OC)cc1 + hydrogen atom, [H]", "bond_dissociation_enthalpy_kcal_per_mol": 107.9}
{"bond": "C-O", "radicals_formed": "C=CC(C[C]=O)NC=Cc1ccc(OC)cc1 + hydroxyl radical, [OH]", "bond_dissociation_enthalpy_kcal_per_mol": 110.2}
{"bond": "C-H", "radicals_formed": "C=CC(CC(=O)O)NC=Cc1[c]cc(OC)cc1 + hydrogen atom, [H]", "bond_dissociation_enthalpy_kcal_per_mol": 110.3}
{"bond": "C-H", "radicals_formed": "[CH]=CC(CC(=O)O)NC=Cc1ccc(OC)cc1 + hydrogen atom, [H]", "bond_dissociation_enthalpy_kcal_per_mol": 111.2}
{"bond": "C-H", "radicals_formed": "C=CC(CC(=O)O)NC=Cc1c[c]c(OC)cc1 + hydrogen atom, [H]", "bond_dissociation_enthalpy_kcal_per_mol": 112.3}
{"bond": "C-C", "radicals_formed": "[CH]=CNC(C=C)CC(=O)O + COc1cc[c]cc1", "bond_dissociation_enthalpy_kcal_per_mol": 119.2}

**C=CC(CC(C)=O)NC=CC**

{"bond": "C-N", "radicals_formed": "C=C[CH]CC(C)=O + CC=C[NH]", "bond_dissociation_enthalpy_kcal_per_mol": 55.4}
{"bond": "C-C", "radicals_formed": "C=C[CH]NC=CC + [CH2]C(C)=O", "bond_dissociation_enthalpy_kcal_per_mol": 61.8}
{"bond": "C-H", "radicals_formed": "C=C[C](CC(C)=O)NC=CC + hydrogen atom, [H]", "bond_dissociation_enthalpy_kcal_per_mol": 78.8}
{"bond": "N-H", "radicals_formed": "C=CC(CC(C)=O)[N]C=CC + hydrogen atom, [H]", "bond_dissociation_enthalpy_kcal_per_mol": 83.6}
{"bond": "C-H", "radicals_formed": "[CH2]C=CNC(C=C)CC(C)=O + hydrogen atom, [H]", "bond_dissociation_enthalpy_kcal_per_mol": 84.1}
{"bond": "C-C", "radicals_formed": "[CH2]C(C=C)NC=CC + acetyl radical, C[C]=O", "bond_dissociation_enthalpy_kcal_per_mol": 85.0}
{"bond": "C-C", "radicals_formed": "C=CC(C[C]=O)NC=CC + methyl radical, [CH3]", "bond_dissociation_enthalpy_kcal_per_mol": 85.2}
{"bond": "C-C", "radicals_formed": "vinyl radical, [CH]=C + CC=CN[CH]CC(C)=O", "bond_dissociation_enthalpy_kcal_per_mol": 90.5}
{"bond": "C-H", "radicals_formed": "C=CC([CH]C(C)=O)NC=CC + hydrogen atom, [H]", "bond_dissociation_enthalpy_kcal_per_mol": 94.2}
{"bond": "C-H", "radicals_formed": "[CH2]C(=O)CC(C=C)NC=CC + hydrogen atom, [H]", "bond_dissociation_enthalpy_kcal_per_mol": 96.5}
{"bond": "C-N", "radicals_formed": "C=CC([NH])CC(C)=O + [CH]=CC", "bond_dissociation_enthalpy_kcal_per_mol": 99.0}
{"bond": "C-C", "radicals_formed": "[CH]=CNC(C=C)CC(C)=O + methyl radical, [CH3]", "bond_dissociation_enthalpy_kcal_per_mol": 101.0}
{"bond": "C-H", "radicals_formed": "C=CC(CC(C)=O)N[C]=CC + hydrogen atom, [H]", "bond_dissociation_enthalpy_kcal_per_mol": 107.1}
{"bond": "C-H", "radicals_formed": "C=[C]C(CC(C)=O)NC=CC + hydrogen atom, [H]", "bond_dissociation_enthalpy_kcal_per_mol": 109.4}
{"bond": "C-H", "radicals_formed": "C=CC(CC(C)=O)NC=[C]C + hydrogen atom, [H]", "bond_dissociation_enthalpy_kcal_per_mol": 110.1}
{"bond": "C-H", "radicals_formed": "[CH]=CC(CC(C)=O)NC=CC + hydrogen atom, [H]", "bond_dissociation_enthalpy_kcal_per_mol": 111.3}

**C=CC(CC(C)=O)NC=COC(C)=O**

{"bond": "C-N", "radicals_formed": "C=C[CH]CC(C)=O + CC(=O)OC=C[NH]", "bond_dissociation_enthalpy_kcal_per_mol": 56.3}
{"bond": "C-O", "radicals_formed": "C=CC(CC(C)=O)NC=C[O] + acetyl radical, C[C]=O", "bond_dissociation_enthalpy_kcal_per_mol": 61.6}
{"bond": "C-C", "radicals_formed": "C=C[CH]NC=COC(C)=O + [CH2]C(C)=O", "bond_dissociation_enthalpy_kcal_per_mol": 62.1}
{"bond": "C-H", "radicals_formed": "C=C[C](CC(C)=O)NC=COC(C)=O + hydrogen atom, [H]", "bond_dissociation_enthalpy_kcal_per_mol": 77.9}
{"bond": "N-H", "radicals_formed": "C=CC(CC(C)=O)[N]C=COC(C)=O + hydrogen atom, [H]", "bond_dissociation_enthalpy_kcal_per_mol": 84.4}
{"bond": "C-C", "radicals_formed": "[CH2]C(C=C)NC=COC(C)=O + acetyl radical, C[C]=O", "bond_dissociation_enthalpy_kcal_per_mol": 84.9}
{"bond": "C-C", "radicals_formed": "C=CC(C[C]=O)NC=COC(C)=O + methyl radical, [CH3]", "bond_dissociation_enthalpy_kcal_per_mol": 85.3}
{"bond": "C-C", "radicals_formed": "vinyl radical, [CH]=C + CC(=O)C[CH]NC=COC(C)=O", "bond_dissociation_enthalpy_kcal_per_mol": 91.2}
{"bond": "C-H", "radicals_formed": "C=CC([CH]C(C)=O)NC=COC(C)=O + hydrogen atom, [H]", "bond_dissociation_enthalpy_kcal_per_mol": 93.7}
{"bond": "C-C", "radicals_formed": "C=CC(CC(C)=O)NC=CO[C]=O + methyl radical, [CH3]", "bond_dissociation_enthalpy_kcal_per_mol": 95.0}
{"bond": "C-H", "radicals_formed": "[CH2]C(=O)CC(C=C)NC=COC(C)=O + hydrogen atom, [H]", "bond_dissociation_enthalpy_kcal_per_mol": 96.4}
{"bond": "C-H", "radicals_formed": "[CH2]C(=O)OC=CNC(C=C)CC(C)=O + hydrogen atom, [H]", "bond_dissociation_enthalpy_kcal_per_mol": 98.0}
{"bond": "C-O", "radicals_formed": "[CH]=CNC(C=C)CC(C)=O + CC([O])=O", "bond_dissociation_enthalpy_kcal_per_mol": 100.3}
{"bond": "C-N", "radicals_formed": "C=CC([NH])CC(C)=O + [CH]=COC(C)=O", "bond_dissociation_enthalpy_kcal_per_mol": 102.0}
{"bond": "C-H", "radicals_formed": "C=CC(CC(C)=O)N[C]=COC(C)=O + hydrogen atom, [H]", "bond_dissociation_enthalpy_kcal_per_mol": 107.6}
{"bond": "C-H", "radicals_formed": "C=[C]C(CC(C)=O)NC=COC(C)=O + hydrogen atom, [H]", "bond_dissociation_enthalpy_kcal_per_mol": 109.4}
{"bond": "C-H", "radicals_formed": "[CH]=CC(CC(C)=O)NC=COC(C)=O + hydrogen atom, [H]", "bond_dissociation_enthalpy_kcal_per_mol": 111.4}
{"bond": "C-H", "radicals_formed": "C=CC(CC(C)=O)NC=[C]OC(C)=O + hydrogen atom, [H]", "bond_dissociation_enthalpy_kcal_per_mol": 113.2}

**C=CC(CC)NC=CCC#N**

{"bond": "C-N", "radicals_formed": "C=C[CH]CC + N#CCC=C[NH]", "bond_dissociation_enthalpy_kcal_per_mol": 57.9}
{"bond": "C-C", "radicals_formed": "C=C[CH]NC=CCC#N + ethyl radical, [CH2]C", "bond_dissociation_enthalpy_kcal_per_mol": 68.0}
{"bond": "C-H", "radicals_formed": "C=CC(CC)NC=C[CH]C#N + hydrogen atom, [H]", "bond_dissociation_enthalpy_kcal_per_mol": 77.9}
{"bond": "C-H", "radicals_formed": "C=C[C](CC)NC=CCC#N + hydrogen atom, [H]", "bond_dissociation_enthalpy_kcal_per_mol": 80.0}
{"bond": "N-H", "radicals_formed": "C=CC(CC)[N]C=CCC#N + hydrogen atom, [H]", "bond_dissociation_enthalpy_kcal_per_mol": 84.9}
{"bond": "C-C", "radicals_formed": "[CH2]C(C=C)NC=CCC#N + methyl radical, [CH3]", "bond_dissociation_enthalpy_kcal_per_mol": 90.8}
{"bond": "C-C", "radicals_formed": "vinyl radical, [CH]=C + CC[CH]NC=CCC#N", "bond_dissociation_enthalpy_kcal_per_mol": 93.3}
{"bond": "C-C", "radicals_formed": "[CH]=CNC(C=C)CC + [CH2]C#N", "bond_dissociation_enthalpy_kcal_per_mol": 96.3}
{"bond": "C-H", "radicals_formed": "C=CC([CH]C)NC=CCC#N + hydrogen atom, [H]", "bond_dissociation_enthalpy_kcal_per_mol": 99.7}
{"bond": "C-H", "radicals_formed": "[CH2]CC(C=C)NC=CCC#N + hydrogen atom, [H]", "bond_dissociation_enthalpy_kcal_per_mol": 101.3}
{"bond": "C-N", "radicals_formed": "C=CC([NH])CC + [CH]=CCC#N", "bond_dissociation_enthalpy_kcal_per_mol": 102.1}
{"bond": "C-C", "radicals_formed": "[CH2]C=CNC(C=C)CC + [C]#N", "bond_dissociation_enthalpy_kcal_per_mol": 103.7}
{"bond": "C-H", "radicals_formed": "C=CC(CC)N[C]=CCC#N + hydrogen atom, [H]", "bond_dissociation_enthalpy_kcal_per_mol": 107.0}
{"bond": "C-H", "radicals_formed": "C=[C]C(CC)NC=CCC#N + hydrogen atom, [H]", "bond_dissociation_enthalpy_kcal_per_mol": 108.0}
{"bond": "C-H", "radicals_formed": "[CH]=CC(CC)NC=CCC#N + hydrogen atom, [H]", "bond_dissociation_enthalpy_kcal_per_mol": 111.4}
{"bond": "C-H", "radicals_formed": "C=CC(CC)NC=[C]CC#N + hydrogen atom, [H]", "bond_dissociation_enthalpy_kcal_per_mol": 112.9}

**C=CC(CCO)NC=COC(F)(F)F**

{"bond": "C-N", "radicals_formed": "C=C[CH]CCO + [NH]C=COC(F)(F)F", "bond_dissociation_enthalpy_kcal_per_mol": 57.8}
{"bond": "C-O", "radicals_formed": "C=CC(CCO)NC=C[O] + F[C](F)F", "bond_dissociation_enthalpy_kcal_per_mol": 66.6}
{"bond": "C-C", "radicals_formed": "C=C[CH]NC=COC(F)(F)F + [CH2]CO", "bond_dissociation_enthalpy_kcal_per_mol": 68.6}
{"bond": "C-H", "radicals_formed": "C=C[C](CCO)NC=COC(F)(F)F + hydrogen atom, [H]", "bond_dissociation_enthalpy_kcal_per_mol": 79.0}
{"bond": "N-H", "radicals_formed": "C=CC(CCO)[N]C=COC(F)(F)F + hydrogen atom, [H]", "bond_dissociation_enthalpy_kcal_per_mol": 86.1}
{"bond": "C-C", "radicals_formed": "[CH2]C(C=C)NC=COC(F)(F)F + [CH2]O", "bond_dissociation_enthalpy_kcal_per_mol": 88.2}
{"bond": "C-C", "radicals_formed": "vinyl radical, [CH]=C + OCC[CH]NC=COC(F)(F)F", "bond_dissociation_enthalpy_kcal_per_mol": 91.0}
{"bond": "C-O", "radicals_formed": "[CH2]CC(C=C)NC=COC(F)(F)F + hydroxyl radical, [OH]", "bond_dissociation_enthalpy_kcal_per_mol": 94.7}
{"bond": "C-H", "radicals_formed": "C=CC(C[CH]O)NC=COC(F)(F)F + hydrogen atom, [H]", "bond_dissociation_enthalpy_kcal_per_mol": 95.5}
{"bond": "C-H", "radicals_formed": "C=CC([CH]CO)NC=COC(F)(F)F + hydrogen atom, [H]", "bond_dissociation_enthalpy_kcal_per_mol": 101.2}
{"bond": "C-N", "radicals_formed": "C=CC([NH])CCO + [CH]=COC(F)(F)F", "bond_dissociation_enthalpy_kcal_per_mol": 101.9}
{"bond": "O-H", "radicals_formed": "C=CC(CC[O])NC=COC(F)(F)F + hydrogen atom, [H]", "bond_dissociation_enthalpy_kcal_per_mol": 106.2}
{"bond": "C-H", "radicals_formed": "C=CC(CCO)N[C]=COC(F)(F)F + hydrogen atom, [H]", "bond_dissociation_enthalpy_kcal_per_mol": 108.8}
{"bond": "C-H", "radicals_formed": "C=[C]C(CCO)NC=COC(F)(F)F + hydrogen atom, [H]", "bond_dissociation_enthalpy_kcal_per_mol": 109.0}
{"bond": "C-O", "radicals_formed": "[CH]=CNC(C=C)CCO + [O]C(F)(F)F", "bond_dissociation_enthalpy_kcal_per_mol": 110.3}
{"bond": "C-H", "radicals_formed": "[CH]=CC(CCO)NC=COC(F)(F)F + hydrogen atom, [H]", "bond_dissociation_enthalpy_kcal_per_mol": 111.1}
{"bond": "C-H", "radicals_formed": "C=CC(CCO)NC=[C]OC(F)(F)F + hydrogen atom, [H]", "bond_dissociation_enthalpy_kcal_per_mol": 114.0}
{"bond": "C-F", "radicals_formed": "C=CC(CCO)NC=CO[C](F)F + fluorine atom, [F]", "bond_dissociation_enthalpy_kcal_per_mol": 128.6}

**C=CC(CCl)NC=CC#N**

{"bond": "C-N", "radicals_formed": "C=C[CH]CCl + N#CC=C[NH]", "bond_dissociation_enthalpy_kcal_per_mol": 60.6}
{"bond": "C-C", "radicals_formed": "C=C[CH]NC=CC#N + [CH2]Cl", "bond_dissociation_enthalpy_kcal_per_mol": 68.7}
{"bond": "C-H", "radicals_formed": "C=C[C](CCl)NC=CC#N + hydrogen atom, [H]", "bond_dissociation_enthalpy_kcal_per_mol": 83.3}
{"bond": "C-Cl", "radicals_formed": "[CH2]C(C=C)NC=CC#N + chlorine atom, [Cl]", "bond_dissociation_enthalpy_kcal_per_mol": 84.9}
{"bond": "N-H", "radicals_formed": "C=CC(CCl)[N]C=CC#N + hydrogen atom, [H]", "bond_dissociation_enthalpy_kcal_per_mol": 87.7}
{"bond": "C-C", "radicals_formed": "vinyl radical, [CH]=C + N#CC=CN[CH]CCl", "bond_dissociation_enthalpy_kcal_per_mol": 90.1}
{"bond": "C-H", "radicals_formed": "C=CC([CH]Cl)NC=CC#N + hydrogen atom, [H]", "bond_dissociation_enthalpy_kcal_per_mol": 99.4}
{"bond": "C-N", "radicals_formed": "C=CC([NH])CCl + [CH]=CC#N", "bond_dissociation_enthalpy_kcal_per_mol": 107.7}
{"bond": "C-H", "radicals_formed": "C=CC(CCl)NC=[C]C#N + hydrogen atom, [H]", "bond_dissociation_enthalpy_kcal_per_mol": 108.4}
{"bond": "C-H", "radicals_formed": "C=CC(CCl)N[C]=CC#N + hydrogen atom, [H]", "bond_dissociation_enthalpy_kcal_per_mol": 110.0}
{"bond": "C-H", "radicals_formed": "C=[C]C(CCl)NC=CC#N + hydrogen atom, [H]", "bond_dissociation_enthalpy_kcal_per_mol": 110.2}
{"bond": "C-H", "radicals_formed": "[CH]=CC(CCl)NC=CC#N + hydrogen atom, [H]", "bond_dissociation_enthalpy_kcal_per_mol": 111.4}
{"bond": "C-C", "radicals_formed": "[CH]=CNC(C=C)CCl + [C]#N", "bond_dissociation_enthalpy_kcal_per_mol": 137.4}